**Reaction energies, computed (isolated molecules, 298.15 K, machine-learned potential, ±0.7 kcal/mol)**

reaction: heat of reaction (kcal/mol) | ΔG (kcal/mol)
CC(=O)CC(=S)OCC=O + chlorine, ClCl -> CC(=O)CC(=S)OC(Cl)C=O + hydrogen chloride, Cl: -25.2 | -24.6
CC(=O)CC(=S)OCC=O + methylamine, CN -> CN=CCOC(=S)CC(C)=O + water, O: -5.5 | -4.3
CC(=O)CC(=S)OCC=O + methylamine, CN -> CN=C(C)CC(=S)OCC=O + water, O: -0.9 | 0.7
CC(=O)CC(=S)OCC=O + hydrogen cyanide, C#N -> CC(=O)CC(=S)OCC(O)C#N: -17.2 | -5.0
CC(=O)CC(=S)OCC=O + methanol, CO -> COC(O)COC(=S)CC(C)=O: -14.9 | -1.3
CC(=O)CC(=S)OCC=O + methanol, CO -> COC(C)(O)CC(=S)OCC=O: -10.8 | 3.5
CC(=O)CC(=S)OCC=O + water, O -> CC(O)(O)CC(=S)OCC=O: -6.8 | 5.2
CC(=O)CC(=S)OCC=O + hydroxylamine, NO -> CC(=O)CC(=S)OCC=NO + water, O: -13.1 | -11.9
FCC1C=C1OC(F)(F)F + hydrogen, [H][H] -> FCC1CC1OC(F)(F)F: -56.9 | -47.2
FCC1C=C1OC(F)(F)F + hydrogen bromide, Br -> FCC1C(Br)C1OC(F)(F)F: -40.0 | -28.4
FCC1C=C1OC(F)(F)F + chlorine, ClCl -> FCC1(Cl)C=C1OC(F)(F)F + hydrogen chloride, Cl: -32.9 | -31.9
FCC1C=C1OC(F)(F)F + hydrogen chloride, Cl -> FCC1C(Cl)C1OC(F)(F)F: -38.0 | -26.5
FCC1C=C1OC(F)(F)F + water, O -> OC1C(CF)C1OC(F)(F)F: -35.7 | -23.6
FCC1C=C1OC(F)(F)F + hydrogen bromide, Br -> FCC1CC1(Br)OC(F)(F)F: -38.9 | -26.8
FCC1C=C1OC(F)(F)F + bromine, BrBr -> FCC1C(Br)C1(Br)OC(F)(F)F: -45.3 | -32.9
FCC1C=C1OC(F)(F)F + hydrogen chloride, Cl -> FCC1CC1(Cl)OC(F)(F)F: -38.0 | -26.1